**Bonds broken and formed, calculated (isolated molecules, 298.15 K, bond dissociation enthalpies in kcal/mol, from a machine-learned potential, ±0.6 kcal/mol)**

O=C1CCC(Cc2ccccc2)CC1Br + ClCl → O=C1CCC(Cc2ccccc2)C(Cl)C1Br + Cl
Broken: C-H in O=C1CCC(Cc2ccccc2)CC1Br 95.4, Cl-Cl in ClCl 57.8
Formed: C-Cl in O=C1CCC(Cc2ccccc2)C(Cl)C1Br 80.6, H-Cl in Cl 103.0
ΔH = 153.2 - 183.6 = -30.4 kcal/mol